Proton affinities (computed, gas phase, 298.15 K, from a machine-learned potential, ±3 kJ/mol)

**C=C(COC=COC(F)(F)F)C1CO1**

ion formed: atom | proton affinity (kJ/mol)
C=C(COC=COC(F)(F)F)C1C[OH+]1: O | 855.7

**C=C(COC=COC(F)(F)F)CC(=O)O**

C=C(COC=COC(F)(F)F)CC(O)=[OH+]: O | 849.5

**C=C(COC=COC)Cc1ccccc1**

C=C(C[OH+]C=COC)Cc1ccccc1: O | 868.5
C=C(COC=C[OH+]C)Cc1ccccc1: O | 840.9

**C=C(COC=COc1ccccc1)B(O)O**

C=C(COC=C[OH+]c1ccccc1)B(O)O: O | 866.1

**C=C(COC=COc1ccccc1)[Si](C)(C)C**

C=C(C[OH+]C=COc1ccccc1)[Si](C)(C)C: O | 833.3
C=C(COC=C[OH+]c1ccccc1)[Si](C)(C)C: O | 828.6

**C=C(COC=CSC)CC(C)=O**

C=C(COC=CSC)CC(C)=[OH+]: O | 905.1
C=C(COC=C[SH+]C)CC(C)=O: S | 904.7

**C=C(COC=C[N+](=O)[O-])CC(=O)O**

C=C(COC=C[N+](=O)[O-])CC(O)=[OH+]: O | 855.3